## Conformers, computed (isolated molecules, atoms numbered as in the SMILES, hydrogens last, ±0.1 kcal/mol)

### CC(C)(C)[C@@H]1CSC[C@](O)(/C=N/[C@@H]2COCS2)C1

conformer  shape                                                                                                                                        energy above the lowest (kcal/mol)
1          C1-C2-C5-C6 -64°; C8-C9-O10-H33 42°; C8-C9-C11-N12 -93°; C11-N12-C13-C14 123°; C2 on C5 equatorial; O10 on C9 axial; C11 on C9 equatorial    0.00
2          C1-C2-C5-C6 -179°; C8-C9-O10-H33 42°; C8-C9-C11-N12 -39°; C11-N12-C13-C14 -132°; C2 on C5 equatorial; O10 on C9 axial; C11 on C9 equatorial  0.27
3          C1-C2-C5-C6 -64°; C8-C9-O10-H33 43°; C8-C9-C11-N12 -52°; C11-N12-C13-C14 -132°; C2 on C5 equatorial; O10 on C9 axial; C11 on C9 equatorial   0.29
4          C1-C2-C5-C6 -48°; C8-C9-O10-H33 -127°; C8-C9-C11-N12 124°; C11-N12-C13-C14 102°; hydrogen bond O10-H···N12 2.01 Å                            0.75
5          C1-C2-C5-C6 -166°; C8-C9-O10-H33 -121°; C8-C9-C11-N12 121°; C11-N12-C13-C14 -141°; hydrogen bond O10-H···N12 2.00 Å                          2.82

### CC(C)(C)[C@@H]1CSC[C@H]1F

conformer  shape             energy above the lowest (kcal/mol)
1          C1-C2-C5-C6 73°   0.00
2          C1-C2-C5-C6 -67°  1.14

### CC(C)(C)[C@@H]1CSCC[C@@H](/C=N/O)[C@@H]1NN

conformer  shape                                                                                                       energy above the lowest (kcal/mol)
1          C1-C2-C5-C6 -67°; C9-C10-C11-N12 -135°; C11-N12-O13-H35 -177°; C10-C14-N15-N16 -53°; C14-N15-N16-H38 -148°  0.00
2          C1-C2-C5-C6 -68°; C9-C10-C11-N12 3°; C11-N12-O13-H35 179°; C10-C14-N15-N16 58°; C14-N15-N16-H38 -92°        0.47
3          C1-C2-C5-C6 52°; C9-C10-C11-N12 2°; C11-N12-O13-H35 179°; C10-C14-N15-N16 57°; C14-N15-N16-H38 83°          1.35
4          C1-C2-C5-C6 -167°; C9-C10-C11-N12 14°; C11-N12-O13-H35 179°; C10-C14-N15-N16 71°; C14-N15-N16-H38 -159°     1.65
5          C1-C2-C5-C6 45°; C9-C10-C11-N12 -121°; C11-N12-O13-H35 -179°; C10-C14-N15-N16 64°; C14-N15-N16-H38 -158°    2.53